Calculated reaction enthalpies from bond strengths (isolated molecules, 298.15 K, bond dissociation enthalpies in kJ/mol, ±1.8 kJ/mol)

OC1CC1 (hydroxycyclopropane) + ClCl (chlorine) -> Cl (hydrogen chloride) + OC1CC1Cl; broken H-C in OC1CC1 (hydroxycyclopropane) 455.0, Cl-Cl in ClCl (chlorine) 242.0; formed H-Cl in Cl (hydrogen chloride) 431.1, C-Cl in OC1CC1Cl 383.3; ΔH 697.0 - 814.4 = -117.4 kJ/mol